## Conformers (calculated, isolated molecules, atoms numbered as in the SMILES, hydrogens last, machine-learned potential, ±0.4 kJ/mol)

### c1ccc2c(C[C@]34CC[C@@H]3CNC4)cccc2c1

| conformer | shape | relative energy (kJ/mol) |
| --- | --- | --- |
| 1 | C4-C5-C6-C7 -94°; C5-C6-C7-C8 -84° | 0.00 |
| 2 | C4-C5-C6-C7 -178°; C5-C6-C7-C8 -78° | 0.25 |
| 3 | C4-C5-C6-C7 178°; C5-C6-C7-C8 -75° | 1.12 |
| 4 | C4-C5-C6-C7 70°; C5-C6-C7-C8 -135° | 6.30 |
| 5 | C4-C5-C6-C7 -100°; C5-C6-C7-C8 -93° | 6.39 |

### c1ccc2c(CC[C@H]3CCCCSCC3)cnnc2c1

| conformer | shape | relative energy (kJ/mol) |
| --- | --- | --- |
| 1 | C4-C5-C6-C7 -108°; C5-C6-C7-C8 64°; C6-C7-C8-C9 71° | 0.00 |
| 2 | C4-C5-C6-C7 -165°; C5-C6-C7-C8 66°; C6-C7-C8-C9 66° | 2.33 |
| 3 | C4-C5-C6-C7 -78°; C5-C6-C7-C8 177°; C6-C7-C8-C9 -70° | 2.43 |
| 4 | C4-C5-C6-C7 -160°; C5-C6-C7-C8 65°; C6-C7-C8-C9 61° | 2.92 |
| 5 | C4-C5-C6-C7 -79°; C5-C6-C7-C8 179°; C6-C7-C8-C9 71° | 3.37 |

### c1ccc2c(CC[C@H]3CSc4c[nH]cc4C3)nccc2c1

| conformer | shape | relative energy (kJ/mol) |
| --- | --- | --- |
| 1 | C4-C5-C6-C7 76°; C5-C6-C7-C8 57°; C6-C7-C8-C9 56° | 0.00 |
| 2 | C4-C5-C6-C7 -76°; C5-C6-C7-C8 -55°; C6-C7-C8-C9 175° | 3.27 |
| 3 | C4-C5-C6-C7 -76°; C5-C6-C7-C8 -56°; C6-C7-C8-C9 179° | 3.82 |
| 4 | C4-C5-C6-C7 -74°; C5-C6-C7-C8 -55°; C6-C7-C8-C9 -180° | 3.83 |
| 5 | C4-C5-C6-C7 76°; C5-C6-C7-C8 50°; C6-C7-C8-C9 60° | 3.86 |

### c1ccc2c(CCC[C@]34CCCC[C@H]3SCS4)cccc2c1

| conformer | shape | relative energy (kJ/mol) |
| --- | --- | --- |
| 1 | C4-C5-C6-C7 -75°; C5-C6-C7-C8 178°; C6-C7-C8-C9 -167°; C7-C8-C9-C10 -55°; C8 on C9 equatorial; S17 on C9 axial; S15 on C14 equatorial | 0.00 |
| 2 | C4-C5-C6-C7 -78°; C5-C6-C7-C8 177°; C6-C7-C8-C9 -172°; C7-C8-C9-C10 74°; C8 on C9 equatorial; S17 on C9 axial; S15 on C14 equatorial | 1.57 |
| 3 | C4-C5-C6-C7 -72°; C5-C6-C7-C8 -57°; C6-C7-C8-C9 -176°; C7-C8-C9-C10 77°; C8 on C9 equatorial; S17 on C9 axial; S15 on C14 equatorial | 1.69 |
| 4 | C4-C5-C6-C7 171°; C5-C6-C7-C8 -71°; C6-C7-C8-C9 -176°; C7-C8-C9-C10 74°; C8 on C9 equatorial; S17 on C9 axial; S15 on C14 equatorial | 5.03 |
| 5 | C4-C5-C6-C7 161°; C5-C6-C7-C8 -66°; C6-C7-C8-C9 -172°; C7-C8-C9-C10 -56°; C8 on C9 axial; S17 on C9 equatorial; S15 on C14 axial | 6.29 |

### c1ccc2c(CCC[C@]34CCCC[C@@H]3SCS4)cccc2c1

| conformer | shape | relative energy (kJ/mol) |
| --- | --- | --- |
| 1 | C4-C5-C6-C7 -75°; C5-C6-C7-C8 -63°; C6-C7-C8-C9 -177°; C7-C8-C9-C10 -55°; C8 on C9 axial; S17 on C9 equatorial; S15 on C14 equatorial | 0.00 |
| 2 | C4-C5-C6-C7 -101°; C5-C6-C7-C8 61°; C6-C7-C8-C9 -155°; C7-C8-C9-C10 -59°; C8 on C9 axial; S17 on C9 equatorial; S15 on C14 equatorial | 1.48 |
| 3 | C4-C5-C6-C7 -77°; C5-C6-C7-C8 179°; C6-C7-C8-C9 -169°; C7-C8-C9-C10 -54°; C8 on C9 axial; S17 on C9 equatorial; S15 on C14 equatorial | 3.39 |
| 4 | C4-C5-C6-C7 175°; C5-C6-C7-C8 -179°; C6-C7-C8-C9 -175°; C7-C8-C9-C10 -55°; C8 on C9 axial; S17 on C9 equatorial; S15 on C14 equatorial | 7.75 |
| 5 | C4-C5-C6-C7 152°; C5-C6-C7-C8 -56°; C6-C7-C8-C9 -67°; C7-C8-C9-C10 -50°; C8 on C9 axial; S17 on C9 equatorial; S15 on C14 equatorial | 12.51 |

### c1ccc2c(CCC[C@]34NC[C@@H]3NCO4)csc2c1

| conformer | shape | relative energy (kJ/mol) |
| --- | --- | --- |
| 1 | C4-C5-C6-C7 -67°; C5-C6-C7-C8 -58°; C6-C7-C8-C9 178°; C7-C8-C9-N10 -78° | 0.00 |
| 2 | C4-C5-C6-C7 -69°; C5-C6-C7-C8 -61°; C6-C7-C8-C9 -68°; C7-C8-C9-N10 -68° | 0.46 |
| 3 | C4-C5-C6-C7 -153°; C5-C6-C7-C8 62°; C6-C7-C8-C9 57°; C7-C8-C9-N10 -91° | 1.78 |
| 4 | C4-C5-C6-C7 -96°; C5-C6-C7-C8 58°; C6-C7-C8-C9 -177°; C7-C8-C9-N10 -81° | 3.40 |
| 5 | C4-C5-C6-C7 59°; C5-C6-C7-C8 60°; C6-C7-C8-C9 62°; C7-C8-C9-N10 -97° | 4.39 |